Calculated bond lengths and angles (gas phase, atoms numbered as in the SMILES, hydrogens last):

O=C(OCCO)c1cccc(F)c1

{"bond": "O1=C2", "length_angstrom": 1.212}
{"bond": "C2-O3", "length_angstrom": 1.332}
{"bond": "O3-C4", "length_angstrom": 1.446}
{"bond": "C4-C5", "length_angstrom": 1.519}
{"bond": "C5-O6", "length_angstrom": 1.407}
{"bond": "C2-C7", "length_angstrom": 1.486}
{"bond": "C7:C8", "length_angstrom": 1.393}
{"bond": "C8:C9", "length_angstrom": 1.388}
{"bond": "C9:C10", "length_angstrom": 1.391}
{"bond": "C10:C11", "length_angstrom": 1.384}
{"bond": "C11-F12", "length_angstrom": 1.341}
{"bond": "C11:C13", "length_angstrom": 1.381}
{"bond": "C13:C7", "length_angstrom": 1.394}
{"bond": "C4-H14", "length_angstrom": 1.089}
{"bond": "C4-H15", "length_angstrom": 1.086}
{"bond": "C5-H16", "length_angstrom": 1.090}
{"bond": "C5-H17", "length_angstrom": 1.096}
{"bond": "O6-H18", "length_angstrom": 0.964}
{"bond": "C8-H19", "length_angstrom": 1.079}
{"bond": "C9-H20", "length_angstrom": 1.080}
{"bond": "C10-H21", "length_angstrom": 1.080}
{"bond": "C13-H22", "length_angstrom": 1.078}

{"angle": "O1-C2-O3", "value_degrees": 124.0}
{"angle": "O1-C2-C7", "value_degrees": 123.4}
{"angle": "O3-C2-C7", "value_degrees": 112.6}
{"angle": "C2-O3-C4", "value_degrees": 117.1}
{"angle": "O3-C4-C5", "value_degrees": 113.9}
{"angle": "C4-C5-O6", "value_degrees": 114.3}
{"angle": "C2-C7-C8", "value_degrees": 118.1}
{"angle": "C2-C7-C13", "value_degrees": 121.3}
{"angle": "C8-C7-C13", "value_degrees": 120.6}
{"angle": "C7-C8-C9", "value_degrees": 119.8}
{"angle": "C8-C9-C10", "value_degrees": 120.4}
{"angle": "C9-C10-C11", "value_degrees": 118.5}
{"angle": "C10-C11-F12", "value_degrees": 118.7}
{"angle": "C10-C11-C13", "value_degrees": 122.6}

O=C(OCCc1ccccc1)c1cccc(F)c1

{"bond": "O1=C2", "length_angstrom": 1.207}
{"bond": "C2-O3", "length_angstrom": 1.340}
{"bond": "O3-C4", "length_angstrom": 1.437}
{"bond": "C4-C5", "length_angstrom": 1.522}
{"bond": "C5-C6", "length_angstrom": 1.504}
{"bond": "C6:C7", "length_angstrom": 1.394}
{"bond": "C7:C8", "length_angstrom": 1.390}
{"bond": "C8:C9", "length_angstrom": 1.391}
{"bond": "C9:C10", "length_angstrom": 1.390}
{"bond": "C10:C11", "length_angstrom": 1.391}
{"bond": "C2-C12", "length_angstrom": 1.488}
{"bond": "C12:C13", "length_angstrom": 1.393}
{"bond": "C13:C14", "length_angstrom": 1.389}
{"bond": "C14:C15", "length_angstrom": 1.391}
{"bond": "C15:C16", "length_angstrom": 1.384}
{"bond": "C16-F17", "length_angstrom": 1.343}
{"bond": "C16:C18", "length_angstrom": 1.381}
{"bond": "C11:C6", "length_angstrom": 1.394}
{"bond": "C18:C12", "length_angstrom": 1.394}
{"bond": "C4-H19", "length_angstrom": 1.087}
{"bond": "C4-H20", "length_angstrom": 1.088}
{"bond": "C5-H21", "length_angstrom": 1.092}
{"bond": "C5-H22", "length_angstrom": 1.089}
{"bond": "C7-H23", "length_angstrom": 1.083}
{"bond": "C8-H24", "length_angstrom": 1.081}
{"bond": "C9-H25", "length_angstrom": 1.081}
{"bond": "C10-H26", "length_angstrom": 1.081}
{"bond": "C11-H27", "length_angstrom": 1.083}
{"bond": "C13-H28", "length_angstrom": 1.080}
{"bond": "C14-H29", "length_angstrom": 1.080}
{"bond": "C15-H30", "length_angstrom": 1.080}
{"bond": "C18-H31", "length_angstrom": 1.079}

{"angle": "O1-C2-O3", "value_degrees": 124.0}
{"angle": "O1-C2-C12", "value_degrees": 124.0}
{"angle": "O3-C2-C12", "value_degrees": 112.0}
{"angle": "C2-O3-C4", "value_degrees": 115.8}
{"angle": "O3-C4-C5", "value_degrees": 111.2}
{"angle": "C4-C5-C6", "value_degrees": 112.2}
{"angle": "C5-C6-C7", "value_degrees": 120.9}
{"angle": "C5-C6-C11", "value_degrees": 120.4}
{"angle": "C7-C6-C11", "value_degrees": 118.7}
{"angle": "C6-C7-C8", "value_degrees": 120.8}
{"angle": "C7-C8-C9", "value_degrees": 120.1}
{"angle": "C8-C9-C10", "value_degrees": 119.6}
{"angle": "C9-C10-C11", "value_degrees": 120.1}
{"angle": "C10-C11-C6", "value_degrees": 120.8}

O=C(OCCl)c1cccc(Cl)c1

{"bond": "O1=C2", "length_angstrom": 1.205}
{"bond": "C2-O3", "length_angstrom": 1.350}
{"bond": "O3-C4", "length_angstrom": 1.419}
{"bond": "C4-Cl5", "length_angstrom": 1.757}
{"bond": "C2-C6", "length_angstrom": 1.484}
{"bond": "C6:C7", "length_angstrom": 1.393}
{"bond": "C7:C8", "length_angstrom": 1.388}
{"bond": "C8:C9", "length_angstrom": 1.391}
{"bond": "C9:C10", "length_angstrom": 1.389}
{"bond": "C10-Cl11", "length_angstrom": 1.729}
{"bond": "C10:C12", "length_angstrom": 1.387}
{"bond": "C12:C6", "length_angstrom": 1.394}
{"bond": "C4-H13", "length_angstrom": 1.084}
{"bond": "C4-H14", "length_angstrom": 1.084}
{"bond": "C7-H15", "length_angstrom": 1.080}
{"bond": "C8-H16", "length_angstrom": 1.080}
{"bond": "C9-H17", "length_angstrom": 1.080}
{"bond": "C12-H18", "length_angstrom": 1.079}

{"angle": "O1-C2-O3", "value_degrees": 122.9}
{"angle": "O1-C2-C6", "value_degrees": 124.9}
{"angle": "O3-C2-C6", "value_degrees": 112.2}
{"angle": "C2-O3-C4", "value_degrees": 113.5}
{"angle": "O3-C4-Cl5", "value_degrees": 107.0}
{"angle": "C2-C6-C7", "value_degrees": 117.8}
{"angle": "C2-C6-C12", "value_degrees": 121.5}
{"angle": "C7-C6-C12", "value_degrees": 120.7}
{"angle": "C6-C7-C8", "value_degrees": 119.6}
{"angle": "C7-C8-C9", "value_degrees": 120.3}
{"angle": "C8-C9-C10", "value_degrees": 119.3}
{"angle": "C9-C10-Cl11", "value_degrees": 119.4}
{"angle": "C9-C10-C12", "value_degrees": 121.4}
{"angle": "Cl11-C10-C12", "value_degrees": 119.3}

O=C(OCCl)c1cccc(S)c1

{"bond": "O1=C2", "length_angstrom": 1.206}
{"bond": "C2-O3", "length_angstrom": 1.351}
{"bond": "O3-C4", "length_angstrom": 1.418}
{"bond": "C4-Cl5", "length_angstrom": 1.758}
{"bond": "C2-C6", "length_angstrom": 1.484}
{"bond": "C6:C7", "length_angstrom": 1.393}
{"bond": "C7:C8", "length_angstrom": 1.389}
{"bond": "C8:C9", "length_angstrom": 1.388}
{"bond": "C9:C10", "length_angstrom": 1.397}
{"bond": "C10-S11", "length_angstrom": 1.762}
{"bond": "C10:C12", "length_angstrom": 1.390}
{"bond": "C12:C6", "length_angstrom": 1.393}
{"bond": "C4-H13", "length_angstrom": 1.084}
{"bond": "C4-H14", "length_angstrom": 1.084}
{"bond": "C7-H15", "length_angstrom": 1.079}
{"bond": "C8-H16", "length_angstrom": 1.080}
{"bond": "C9-H17", "length_angstrom": 1.082}
{"bond": "S11-H18", "length_angstrom": 1.336}
{"bond": "C12-H19", "length_angstrom": 1.081}

{"angle": "O1-C2-O3", "value_degrees": 122.7}
{"angle": "O1-C2-C6", "value_degrees": 125.1}
{"angle": "O3-C2-C6", "value_degrees": 112.3}
{"angle": "C2-O3-C4", "value_degrees": 113.3}
{"angle": "O3-C4-Cl5", "value_degrees": 107.0}
{"angle": "C2-C6-C7", "value_degrees": 122.0}
{"angle": "C2-C6-C12", "value_degrees": 117.1}
{"angle": "C7-C6-C12", "value_degrees": 120.8}
{"angle": "C6-C7-C8", "value_degrees": 119.0}
{"angle": "C7-C8-C9", "value_degrees": 120.6}
{"angle": "C8-C9-C10", "value_degrees": 120.3}
{"angle": "C9-C10-S11", "value_degrees": 117.8}
{"angle": "C9-C10-C12", "value_degrees": 119.5}
{"angle": "S11-C10-C12", "value_degrees": 122.8}

O=C(OCF)c1cccc(-c2ccccc2)c1

{"bond": "O1=C2", "length_angstrom": 1.201}
{"bond": "C2-O3", "length_angstrom": 1.365}
{"bond": "O3-C4", "length_angstrom": 1.398}
{"bond": "C4-F5", "length_angstrom": 1.366}
{"bond": "C2-C6", "length_angstrom": 1.482}
{"bond": "C6:C7", "length_angstrom": 1.394}
{"bond": "C7:C8", "length_angstrom": 1.387}
{"bond": "C8:C9", "length_angstrom": 1.390}
{"bond": "C9:C10", "length_angstrom": 1.397}
{"bond": "C10-C11", "length_angstrom": 1.479}
{"bond": "C11:C12", "length_angstrom": 1.397}
{"bond": "C12:C13", "length_angstrom": 1.389}
{"bond": "C13:C14", "length_angstrom": 1.390}
{"bond": "C14:C15", "length_angstrom": 1.391}
{"bond": "C15:C16", "length_angstrom": 1.389}
{"bond": "C10:C17", "length_angstrom": 1.396}
{"bond": "C17:C6", "length_angstrom": 1.392}
{"bond": "C16:C11", "length_angstrom": 1.397}
{"bond": "C4-H18", "length_angstrom": 1.085}
{"bond": "C4-H19", "length_angstrom": 1.085}
{"bond": "C7-H20", "length_angstrom": 1.080}
{"bond": "C8-H21", "length_angstrom": 1.080}
{"bond": "C9-H22", "length_angstrom": 1.082}
{"bond": "C12-H23", "length_angstrom": 1.082}
{"bond": "C13-H24", "length_angstrom": 1.081}
{"bond": "C14-H25", "length_angstrom": 1.081}
{"bond": "C15-H26", "length_angstrom": 1.081}
{"bond": "C16-H27", "length_angstrom": 1.082}
{"bond": "C17-H28", "length_angstrom": 1.080}

{"angle": "O1-C2-O3", "value_degrees": 123.0}
{"angle": "O1-C2-C6", "value_degrees": 124.9}
{"angle": "O3-C2-C6", "value_degrees": 112.0}
{"angle": "C2-O3-C4", "value_degrees": 115.4}
{"angle": "O3-C4-F5", "value_degrees": 109.2}
{"angle": "C2-C6-C7", "value_degrees": 117.6}
{"angle": "C2-C6-C17", "value_degrees": 121.9}
{"angle": "C7-C6-C17", "value_degrees": 120.5}
{"angle": "C6-C7-C8", "value_degrees": 119.4}
{"angle": "C7-C8-C9", "value_degrees": 120.2}
{"angle": "C8-C9-C10", "value_degrees": 121.0}
{"angle": "C9-C10-C11", "value_degrees": 120.9}
{"angle": "C9-C10-C17", "value_degrees": 118.5}
{"angle": "C11-C10-C17", "value_degrees": 120.6}

O=C(OCF)c1cccc(CO)c1

{"bond": "O1=C2", "length_angstrom": 1.201}
{"bond": "C2-O3", "length_angstrom": 1.363}
{"bond": "O3-C4", "length_angstrom": 1.399}
{"bond": "C4-F5", "length_angstrom": 1.365}
{"bond": "C2-C6", "length_angstrom": 1.483}
{"bond": "C6:C7", "length_angstrom": 1.396}
{"bond": "C7:C8", "length_angstrom": 1.385}
{"bond": "C8:C9", "length_angstrom": 1.394}
{"bond": "C9:C10", "length_angstrom": 1.391}
{"bond": "C10-C11", "length_angstrom": 1.506}
{"bond": "C11-O12", "length_angstrom": 1.419}
{"bond": "C10:C13", "length_angstrom": 1.395}
{"bond": "C13:C6", "length_angstrom": 1.391}
{"bond": "C4-H14", "length_angstrom": 1.085}
{"bond": "C4-H15", "length_angstrom": 1.084}
{"bond": "C7-H16", "length_angstrom": 1.080}
{"bond": "C8-H17", "length_angstrom": 1.080}
{"bond": "C9-H18", "length_angstrom": 1.082}
{"bond": "C11-H19", "length_angstrom": 1.093}
{"bond": "C11-H20", "length_angstrom": 1.089}
{"bond": "O12-H21", "length_angstrom": 0.960}
{"bond": "C13-H22", "length_angstrom": 1.080}

{"angle": "O1-C2-O3", "value_degrees": 123.1}
{"angle": "O1-C2-C6", "value_degrees": 125.0}
{"angle": "O3-C2-C6", "value_degrees": 111.9}
{"angle": "C2-O3-C4", "value_degrees": 115.3}
{"angle": "O3-C4-F5", "value_degrees": 109.3}
{"angle": "C2-C6-C7", "value_degrees": 117.6}
{"angle": "C2-C6-C13", "value_degrees": 122.0}
{"angle": "C7-C6-C13", "value_degrees": 120.4}
{"angle": "C6-C7-C8", "value_degrees": 119.6}
{"angle": "C7-C8-C9", "value_degrees": 119.9}
{"angle": "C8-C9-C10", "value_degrees": 120.8}
{"angle": "C9-C10-C11", "value_degrees": 121.1}
{"angle": "C9-C10-C13", "value_degrees": 119.1}
{"angle": "C11-C10-C13", "value_degrees": 119.8}